Calculated positions (Å) and forces (eV/Å, ±0.009), distorted molecules. Atoms in the order of the SMILES, hydrogens last

**COC[C@@H](CC=O)CCCl**

Energy above the relaxed shape: 0.509 eV

atom x y z Fx Fy Fz
C1 -0.186 1.516 2.421 2.243 -0.466 -0.312
O2 -0.230 0.459 1.465 0.180 0.542 -0.112
C3 0.208 0.909 0.176 -2.473 -2.367 -0.020
C4 0.212 -0.334 -0.752 -0.372 0.416 0.737
C5 1.368 -1.261 -0.349 -0.132 -0.741 -3.196
C6 2.702 -0.639 -0.689 -0.268 0.061 1.419
O7 3.552 -0.365 0.134 -0.260 -0.191 -0.376
C8 -1.173 -1.105 -0.763 3.256 0.579 1.423
C9 -2.330 -0.238 -0.930 -1.535 -0.372 -1.927
Cl10 -2.278 0.658 -2.552 -0.098 -0.468 0.761
H11 -0.534 1.121 3.360 -0.107 -0.090 0.249
H12 0.897 1.881 2.536 -1.418 -0.445 -0.028
H13 -0.780 2.341 2.106 -0.624 0.730 -0.231
H14 -0.501 1.612 -0.224 -0.393 0.617 -0.125
H15 1.136 1.359 0.235 2.118 0.874 0.164
H16 0.364 0.035 -1.756 0.205 0.118 -0.389
H17 1.263 -2.195 -1.008 0.257 0.996 0.946
H18 1.323 -1.526 0.654 -0.050 -0.469 1.801
H19 2.839 -0.368 -1.724 0.167 0.102 -0.855
H20 -1.038 -1.864 -1.511 -0.492 -0.410 -0.328
H21 -1.208 -1.552 0.240 -0.361 -0.195 -0.279
H22 -2.465 0.517 -0.211 0.162 0.829 0.926
H23 -3.230 -0.860 -0.940 -0.003 0.348 -0.250

Bond to hydrogen, length, relaxed length, force on H away from its neighbour:
C1–H11 1.076 1.087 0.285
C1–H12 1.149 1.093 -1.481
C1–H13 1.064 1.095 0.983
C3–H14 1.076 1.095 0.709
C3–H15 1.033 1.097 2.293
C4–H16 1.080 1.094 0.431
C5–H17 1.148 1.095 -1.377
C5–H18 1.038 1.088 1.861
C6–H19 1.079 1.109 0.867
C8–H20 1.074 1.091 0.456
C8–H21 1.099 1.092 -0.164
C9–H22 1.051 1.086 1.208
C9–H23 1.094 1.087 -0.193

**C=CO[C@@H](/C=C/CF)CN**

Energy above the relaxed shape: 1.697 eV

atom x y z Fx Fy Fz
C1 -1.782 1.123 -1.857 2.448 3.895 2.467
C2 -1.061 1.890 -0.894 -3.184 -1.539 -4.407
O3 -0.640 1.457 0.251 1.378 -0.467 2.587
C4 -0.861 0.107 0.644 3.990 -0.468 -0.398
C5 0.122 -0.903 -0.099 -7.854 -1.581 6.336
C6 1.097 -0.624 -0.781 5.038 4.290 -4.845
C7 1.975 -1.547 -1.475 1.582 -1.426 6.623
F8 1.664 -2.835 -0.958 0.441 0.330 -0.942
C9 -0.682 0.021 2.155 1.388 0.166 0.768
N10 0.697 0.408 2.630 -3.856 0.116 1.526
H11 -2.108 1.631 -2.729 -0.169 0.355 -0.523
H12 -1.929 0.106 -1.796 -0.256 -1.926 0.316
H13 -0.898 2.962 -1.029 -0.014 -0.430 -0.003
H14 -1.821 -0.131 0.424 -3.053 -0.883 -0.904
H15 -0.140 -1.929 0.220 0.261 0.466 -0.564
H16 1.287 0.452 -1.008 -0.033 -0.788 0.144
H17 1.924 -1.543 -2.448 -0.474 -0.126 -5.192
H18 3.009 -1.335 -1.129 -0.357 -0.233 -0.508
H19 -1.426 0.687 2.614 0.435 0.050 -0.050
H20 -0.927 -0.985 2.574 0.323 0.606 -0.734
H21 0.916 1.322 2.378 0.048 1.830 -0.462
H22 1.413 -0.125 2.302 1.919 -2.237 -1.237

Bond to hydrogen, length, relaxed length, force on H away from its neighbour:
C1–H11 1.061 1.079 0.652
C1–H12 1.029 1.078 1.958
C2–H13 1.093 1.081 -0.424
C4–H14 1.013 1.095 3.296
C5–H15 1.106 1.084 -0.657
C6–H16 1.116 1.084 -0.795
C7–H17 0.974 1.093 5.209
C7–H18 1.111 1.092 -0.535
C9–H19 1.099 1.090 -0.285
C9–H20 1.117 1.091 -0.892
N10–H21 0.973 1.013 1.849
N10–H22 0.951 1.012 3.125

**C#CCc1cccc(C=O)c1**

Energy above the relaxed shape: 0.257 eV

atom x y z Fx Fy Fz
C1 2.656 -0.566 -2.621 -0.570 -0.103 0.583
C2 2.079 -1.026 -1.647 1.286 0.960 -2.200
C3 1.427 -1.568 -0.492 0.171 -1.447 1.002
C4 0.222 -0.781 -0.090 0.649 1.480 0.792
C5 -1.051 -1.088 -0.502 -0.698 -1.588 -0.391
C6 -2.172 -0.368 -0.109 1.092 0.855 0.215
C7 -1.987 0.775 0.666 -2.340 0.112 -0.456
C8 -0.734 1.142 1.066 1.361 -0.810 -0.153
C9 -0.553 2.303 1.911 0.349 1.984 0.863
O10 -1.456 3.047 2.287 0.949 -0.918 -0.340
C11 0.387 0.366 0.692 -0.688 0.310 0.462
H12 3.089 -0.091 -3.496 -0.278 -0.459 0.724
H13 2.179 -1.612 0.341 -0.772 -0.003 -0.576
H14 1.103 -2.611 -0.702 0.344 0.516 0.135
H15 -1.176 -2.019 -1.067 -0.080 0.458 0.018
H16 -3.135 -0.636 -0.450 -0.793 -0.320 -0.214
H17 -2.868 1.410 0.930 0.974 -0.627 -0.091
H18 0.530 2.550 2.180 -1.002 -0.314 -0.155
H19 1.353 0.658 1.094 0.047 -0.087 -0.221

Bond to hydrogen, length, relaxed length, force on H away from its neighbour:
C1–H12 1.086 1.061 -0.895
C3–H13 1.123 1.091 -0.944
C3–H14 1.112 1.090 -0.610
C5–H15 1.096 1.083 -0.389
C6–H16 1.056 1.080 0.873
C7–H17 1.118 1.080 -1.146
C9–H18 1.143 1.105 -1.054
C11–H19 1.086 1.084 -0.063

**C#CC[C@@H]1C(=O)NC(=O)[C@@H]1S**

Energy above the relaxed shape: 0.440 eV

atom x y z Fx Fy Fz
C1 -3.275 0.856 0.807 0.022 -0.007 0.009
C2 -2.178 0.452 1.099 -0.042 0.010 -0.007
C3 -0.842 -0.049 1.408 -0.004 -0.014 0.003
C4 -0.147 -0.591 0.164 0.030 0.020 -0.027
C5 1.170 -1.282 0.491 -0.106 0.079 -0.056
O6 1.429 -1.936 1.466 0.032 -0.017 0.013
N7 2.017 -1.059 -0.581 -7.374 3.280 0.555
C8 1.531 -0.158 -1.509 -0.091 0.046 0.015
O9 2.076 0.156 -2.535 0.007 -0.023 0.025
C10 0.219 0.386 -0.962 -0.020 -0.005 0.020
S11 0.563 2.059 -0.323 0.008 -0.016 -0.007
H12 -4.243 1.220 0.566 0.006 -0.002 -0.001
H13 -0.244 0.741 1.861 0.012 0.008 0.003
H14 -0.901 -0.857 2.138 -0.001 0.004 0.001
H15 -0.782 -1.367 -0.271 -0.010 -0.010 0.000
H16 2.824 -1.419 -0.639 7.530 -3.361 -0.548
H17 -0.533 0.442 -1.743 0.003 0.003 -0.001
H18 1.208 2.455 -1.426 -0.001 0.004 0.002

Bond to hydrogen, length, relaxed length, force on H away from its neighbour:
C1–H12 1.062 1.062 -0.006
C3–H13 1.089 1.089 0.014
C3–H14 1.091 1.091 -0.002
C4–H15 1.093 1.093 0.013
N7–H16 0.886 1.007 8.264
C10–H17 1.086 1.086 -0.001
S11–H18 1.338 1.338 -0.001

**C=C(C)/C=C(\C)S(C)(=O)=O**

Energy above the relaxed shape: 4.656 eV

atom x y z Fx Fy Fz
C1 2.261 1.001 -0.547 3.151 4.709 1.012
C2 1.185 1.616 -0.119 -0.963 -0.383 2.314
C3 1.229 2.959 0.642 -1.615 -0.669 -13.656
C4 -0.106 0.870 -0.075 -1.832 -1.706 0.329
C5 -0.426 -0.499 0.231 2.250 5.573 -1.700
C6 0.685 -1.375 0.619 0.679 -4.518 3.130
S7 -2.161 -0.970 0.230 9.579 2.319 -7.652
C8 -2.016 -2.019 -1.077 -3.596 -2.103 -3.008
O9 -2.293 -1.679 1.305 -2.569 -7.944 11.767
O10 -2.878 0.137 0.006 -4.746 5.847 -1.997
H11 3.276 1.524 -0.526 -1.501 -0.800 -0.031
H12 2.234 0.079 -0.875 -0.096 -4.381 -1.899
H13 2.105 3.422 0.498 3.099 1.695 -0.338
H14 0.940 2.888 1.477 -3.598 -1.208 11.762
H15 0.382 3.521 0.081 1.450 -0.159 0.986
H16 -0.965 1.534 -0.262 0.185 -0.452 0.162
H17 1.074 -2.311 0.016 -0.942 2.182 0.196
H18 0.161 -2.000 1.466 1.103 0.812 -0.971
H19 1.628 -0.977 1.159 -1.778 0.080 -1.251
H20 -1.769 -1.521 -2.020 -0.416 0.246 0.314
H21 -3.152 -2.402 -1.111 2.260 0.432 -0.492
H22 -1.370 -2.904 -1.061 -0.106 0.426 1.020

Bond to hydrogen, length, relaxed length, force on H away from its neighbour:
C1–H11 1.142 1.080 -1.701
C1–H12 0.979 1.081 4.765
C3–H13 1.001 1.087 3.544
C3–H14 0.886 1.091 12.349
C3–H15 1.161 1.091 -1.611
C4–H16 1.102 1.085 -0.444
C6–H17 1.179 1.092 -2.143
C6–H18 1.176 1.088 -1.623
C6–H19 1.157 1.088 -2.005
C8–H20 1.095 1.085 -0.252
C8–H21 1.199 1.088 -2.265
C8–H22 1.096 1.086 -0.392

**C#CCCN(C=O)CC(C)C**

Energy above the relaxed shape: 0.944 eV

atom x y z Fx Fy Fz
C1 2.601 -1.096 1.093 0.210 0.092 -0.061
C2 1.551 -1.080 1.684 1.265 -0.795 -1.361
C3 0.288 -1.244 2.266 -0.553 5.767 4.427
C4 -0.950 -1.016 1.495 -0.816 -1.030 -1.456
N5 -1.091 0.234 0.767 0.233 -0.063 0.153
C6 -1.420 1.343 1.470 0.013 0.011 0.076
O7 -1.524 1.386 2.682 0.003 -0.015 -0.010
C8 -1.160 0.221 -0.684 -0.006 0.007 -0.022
C9 0.185 0.063 -1.384 0.006 0.002 -0.003
C10 -0.046 -0.126 -2.877 -0.011 0.023 -0.012
C11 1.082 1.262 -1.115 -0.014 0.001 0.029
H12 3.528 -1.100 0.576 0.016 0.096 0.072
H13 0.211 -1.984 3.004 -0.089 -1.601 0.477
H14 0.243 -0.231 3.090 0.164 -2.497 -1.929
H15 -0.915 -1.822 0.765 -0.670 0.028 -0.474
H16 -1.832 -1.153 2.124 0.214 -0.002 0.098
H17 -1.584 2.222 0.831 -0.008 0.014 -0.014
H18 -1.618 1.161 -1.002 0.005 0.000 0.011
H19 -1.836 -0.582 -0.993 0.011 -0.007 0.017
H20 0.671 -0.830 -0.985 0.001 -0.007 -0.002
H21 -0.663 -1.002 -3.081 0.000 0.001 0.003
H22 0.900 -0.250 -3.403 0.007 -0.005 0.000
H23 -0.548 0.746 -3.302 0.001 -0.018 0.007
H24 1.224 1.420 -0.047 0.002 -0.002 -0.011
H25 0.645 2.167 -1.545 -0.001 0.001 -0.002
H26 2.063 1.119 -1.564 0.017 0.002 -0.014

Bond to hydrogen, length, relaxed length, force on H away from its neighbour:
C1–H12 1.061 1.061 -0.021
C3–H13 1.048 1.091 1.473
C3–H14 1.307 1.088 -3.158
C4–H15 1.088 1.088 0.276
C4–H16 1.092 1.092 -0.116
C6–H17 1.099 1.099 0.021
C8–H18 1.093 1.093 -0.005
C8–H19 1.094 1.094 -0.006
C9–H20 1.092 1.092 0.005
C10–H21 1.091 1.091 -0.001
C10–H22 1.089 1.089 0.007
C10–H23 1.092 1.092 -0.018
C11–H24 1.089 1.089 -0.011
C11–H25 1.093 1.093 0.002
C11–H26 1.088 1.088 0.021